A relaxed molecule, calculated positions (Å). Atoms in the order of the SMILES, hydrogens last

# C=C(C)[C@H]1CC[C@@H](S)C1

atom,x (Å),y (Å),z (Å)
C1,1.042,1.621,1.685
C2,-0.134,1.173,1.241
C3,-1.418,1.880,1.569
C4,-0.278,-0.058,0.392
C5,-0.907,0.218,-0.994
C6,-0.414,-0.924,-1.912
C7,0.514,-1.780,-1.035
S8,1.806,-2.528,-2.061
C9,0.998,-0.816,0.039
H10,1.100,2.513,2.293
H11,1.970,1.114,1.461
H12,-1.245,2.725,2.231
H13,-2.119,1.197,2.053
H14,-1.904,2.245,0.663
H15,-0.942,-0.748,0.927
H16,-1.992,0.273,-0.947
H17,-0.547,1.180,-1.361
H18,0.147,-0.518,-2.754
H19,-1.228,-1.517,-2.323
H20,-0.059,-2.584,-0.572
H21,2.417,-3.211,-1.085
H22,1.733,-0.136,-0.398
H23,1.457,-1.319,0.889

Angles: C1–C2–C3 122°, C1–C2–C4 123°, C3–C2–C4 115°, C2–C4–C5 114°, C2–C4–C9 117°, C5–C4–C9 103°, C4–C5–C6 106°, C5–C6–C7 105°, C6–C7–S8 110°, C6–C7–C9 104°, S8–C7–C9 116°, C4–C9–C7 102°